Computed dissociation curves of N/C=C/C1CC1 and CC, C···C (isolated molecules, molecules kept rigid in the shapes that they have in contact, zero with the same shapes far apart, ±0.1 kcal/mol):

{"distance_angstrom": 3.24, "energy_kcal_per_mol": -1.2}
{"distance_angstrom": 3.44, "energy_kcal_per_mol": -2.2}
{"distance_angstrom": 3.64, "energy_kcal_per_mol": -2.4}
{"distance_angstrom": 3.84, "energy_kcal_per_mol": -2.3}
{"distance_angstrom": 4.04, "energy_kcal_per_mol": -2.0}
{"distance_angstrom": 4.34, "energy_kcal_per_mol": -1.6}
{"distance_angstrom": 4.64, "energy_kcal_per_mol": -1.2}
{"distance_angstrom": 5.14, "energy_kcal_per_mol": -0.7}
{"distance_angstrom": 5.64, "energy_kcal_per_mol": -0.4}
{"distance_angstrom": 6.64, "energy_kcal_per_mol": -0.2}
{"distance_angstrom": 7.64, "energy_kcal_per_mol": -0.1}
{"distance_angstrom": 9.64, "energy_kcal_per_mol": 0.0}